**Effects of one substituent (calculated, isolated molecules, 298.15 K, from a machine-learned potential, ±3 kJ/mol)**

Bond dissociation enthalpy

substituent  molecule                       product                                 bond dissociation enthalpy (kJ/mol)
phenyl       CC(=O)NN1CCC(c2ccccc2)CC1      CC(=O)NN1[CH]CC(c2ccccc2)CC1 + [H]      393
tert-butyl   CC(=O)NN1CCC(C(C)(C)C)CC1      CC(=O)NN1[CH]CC(C(C)(C)C)CC1 + [H]      393
carbamoyl    CC(=O)NN1CCC(C(N)=O)CC1        CC(=O)NN1[CH]CC(C(N)=O)CC1 + [H]        392
nitro        CC(=O)NN1CCC([N+](=O)[O-])CC1  CC(=O)NN1[CH]CC([N+](=O)[O-])CC1 + [H]  394
H            CC(=O)NN1CCCCC1                CC(=O)NN1[CH]CCCC1 + [H]                393

substituent    molecule                    product                               bond dissociation enthalpy (kJ/mol)
isopropenyl    C=C(C)CNC(=O)C(N)c1cccs1    [CH2]C(=C)C + [NH]C(=O)C(N)c1cccs1    358
chloro         NC(C(=O)NCCl)c1cccs1        [NH]C(=O)C(N)c1cccs1 + [CH2]Cl        403
dimethylamino  CN(C)CNC(=O)C(N)c1cccs1     [CH2]N(C)C + [NH]C(=O)C(N)c1cccs1     386
H              CNC(=O)C(N)c1cccs1          [CH3] + [NH]C(=O)C(N)c1cccs1          404
tert-butyl     CC(C)(C)CNC(=O)C(N)c1cccs1  [CH2]C(C)(C)C + [NH]C(=O)C(N)c1cccs1  419

Hydrolysis of the C(=O)-O bond with O

substituent    molecule          product               reaction enthalpy (kJ/mol)
methylthio     CSCNC(=O)OCSC     CSCNC(=O)O + CSCO     10
hydroxymethyl  CSCNC(=O)OCCO     CSCNC(=O)O + OCCO     17
dimethylamino  CSCNC(=O)OCN(C)C  CN(C)CO + CSCNC(=O)O  19
hydroxy        CSCNC(=O)OCO      CSCNC(=O)O + OCO      16
isopropyl      CSCNC(=O)OCC(C)C  CC(C)CO + CSCNC(=O)O  20